Geometry, computed (gas phase, Å, at the energy minimum)

22
C10H10FN
H 1.65 3.67 1.02
C 1.57 -0.04 -0.65
F -3.27 -3.07 -2.37
C -1.87 -1.47 -1.40
H -1.76 -0.45 -1.08
H 0.66 3.21 2.41
C 1.83 1.18 -0.06
H 2.37 2.81 2.38
H 2.11 -0.35 -1.54
H 2.57 1.84 -0.50
H -3.87 -1.16 -2.10
H -0.31 0.99 2.55
C 1.16 1.58 1.10
C 0.22 0.71 1.64
C 1.48 2.89 1.76
C -0.75 -2.40 -1.25
C -0.06 -0.51 1.05
N 0.38 -2.15 -0.71
H -0.88 -3.39 -1.67
C 0.61 -0.89 -0.11
H -0.80 -1.18 1.48
C -3.03 -1.82 -1.95

Structure: Cc1ccc(/N=C\C=C/F)cc1